**Computed conformers (isolated molecules, atoms numbered as in the SMILES, hydrogens last, ±0.1 kcal/mol)**

COC(=O)/C=C/C=C\c1ccc(C#N)cc1:

conformer	shape	ΔE (kcal/mol)
1	C1-O2-C3-O4 0°; O2-C3-C5-C6 -177°; C5-C6-C7-C8 175°; C7-C8-C9-C10 142°	0.00
2	C1-O2-C3-O4 0°; O2-C3-C5-C6 0°; C5-C6-C7-C8 -174°; C7-C8-C9-C10 40°	0.61
3	C1-O2-C3-O4 1°; O2-C3-C5-C6 3°; C5-C6-C7-C8 176°; C7-C8-C9-C10 142°	0.61
4	C1-O2-C3-O4 0°; O2-C3-C5-C6 -3°; C5-C6-C7-C8 -175°; C7-C8-C9-C10 -140°	0.62

COC(=O)/C=C\C=C/c1ccc(C#N)cc1:

conformer	shape	ΔE (kcal/mol)
1	C1-O2-C3-O4 0°; O2-C3-C5-C6 -179°; C5-C6-C7-C8 -172°; C7-C8-C9-C10 -142°	0.00
2	C1-O2-C3-O4 0°; O2-C3-C5-C6 1°; C5-C6-C7-C8 -171°; C7-C8-C9-C10 40°	1.77

C[Si](C)(C)[C@@H]1CNCN1:

conformer	shape	ΔE (kcal/mol)
1	C1-Si2-C5-C6 -53°	0.00
2	C1-Si2-C5-C6 63°	0.46
3	C1-Si2-C5-C6 -173°	0.60
4	C1-Si2-C5-C6 -176°	1.68

CCCOc1cc(Cl)sc1NC(C)=O:

conformer	shape	ΔE (kcal/mol)
1	C1-C2-C3-O4 56°; C2-C3-O4-C5 61°; C3-O4-C5-C6 43°; S9-C10-N11-C12 -2°; C10-N11-C12-C13 178°	0.00
2	C1-C2-C3-O4 64°; C2-C3-O4-C5 -179°; C3-O4-C5-C6 3°; S9-C10-N11-C12 0°; C10-N11-C12-C13 -179°	0.01
3	C1-C2-C3-O4 180°; C2-C3-O4-C5 -179°; C3-O4-C5-C6 -3°; S9-C10-N11-C12 1°; C10-N11-C12-C13 178°	0.09
4	C1-C2-C3-O4 57°; C2-C3-O4-C5 61°; C3-O4-C5-C6 45°; S9-C10-N11-C12 -2°; C10-N11-C12-C13 179°	0.25
5	C1-C2-C3-O4 178°; C2-C3-O4-C5 68°; C3-O4-C5-C6 29°; S9-C10-N11-C12 -1°; C10-N11-C12-C13 180°	0.54

CC(C)CC(=O)C#N:

conformer	shape	ΔE (kcal/mol)
1	C1-C2-C4-C5 176°; C2-C4-C5-O6 120°	0.00
2	C1-C2-C4-C5 69°; C2-C4-C5-O6 8°	0.05
3	C1-C2-C4-C5 -63°; C2-C4-C5-O6 0°	1.30
4	C1-C2-C4-C5 60°; C2-C4-C5-O6 88°	1.48

17
CC(C)CC(=O)C#N conformer 1, 0.00 kcal/mol
C -0.258 -1.920 -0.309
C -0.289 -0.399 -0.242
C -1.424 0.086 0.651
C 1.064 0.120 0.261
C 1.133 1.618 0.265
O 1.320 2.314 1.229
C 0.928 2.252 -1.063
N 0.762 2.716 -2.110
H 0.536 -2.273 -0.965
H -1.206 -2.306 -0.682
H -0.092 -2.343 0.683
H -0.446 -0.012 -1.252
H -1.282 -0.269 1.673
H -2.380 -0.291 0.292
H -1.485 1.175 0.682
H 1.860 -0.249 -0.391
H 1.257 -0.219 1.278

17
CC(C)CC(=O)C#N conformer 2, 0.05 kcal/mol
C -0.030 0.461 -1.633
C -0.056 -0.567 -0.507
C 1.077 -1.572 -0.666
C 0.049 0.110 0.853
C -1.163 0.907 1.242
O -2.214 0.930 0.655
C -1.000 1.700 2.486
N -0.831 2.305 3.457
H -0.116 -0.031 -2.601
H -0.847 1.174 -1.545
H 0.913 1.010 -1.622
H -1.009 -1.098 -0.544
H 1.018 -2.070 -1.633
H 1.046 -2.336 0.111
H 2.046 -1.072 -0.609
H 0.198 -0.624 1.653
H 0.919 0.772 0.901

17
CC(C)CC(=O)C#N conformer 3, 1.30 kcal/mol
C 1.367 0.140 1.160
C 0.317 0.816 0.285
C 0.858 1.123 -1.108
C -0.988 0.025 0.234
C -0.920 -1.346 -0.378
O 0.051 -1.896 -0.829
C -2.229 -2.051 -0.401
N -3.261 -2.574 -0.406
H 0.976 -0.071 2.156
H 1.700 -0.796 0.716
H 2.235 0.788 1.274
H 0.055 1.767 0.756
H 1.714 1.793 -1.039
H 0.102 1.608 -1.727
H 1.181 0.213 -1.610
H -1.403 -0.111 1.238
H -1.756 0.570 -0.323

17
CC(C)CC(=O)C#N conformer 4, 1.48 kcal/mol
C -0.381 0.323 -1.466
C 0.081 0.880 -0.124
C 1.598 0.837 -0.005
C -0.598 0.173 1.068
C -0.314 -1.301 1.095
O 0.641 -1.811 1.626
C -1.293 -2.160 0.388
N -2.082 -2.803 -0.163
H -1.468 0.315 -1.550
H 0.019 0.928 -2.278
H -0.026 -0.698 -1.615
H -0.240 1.922 -0.059
H 1.936 1.277 0.933
H 1.968 -0.187 -0.044
H 2.055 1.390 -0.825
H -0.219 0.589 2.001
H -1.677 0.325 1.017

COC(=C=O)CCl:

conformer	shape	ΔE (kcal/mol)
1	C1-O2-C3-C4 -88°; O2-C3-C6-Cl7 -76°	0.00
2	C1-O2-C3-C4 16°; O2-C3-C6-Cl7 73°	1.11

12
COC(=C=O)CCl conformer 1, 0.00 kcal/mol
C -0.175 -1.434 1.082
O -0.134 -0.006 1.166
C 0.301 0.609 0.011
C 1.606 0.796 -0.147
O 2.748 0.965 -0.276
C -0.665 1.137 -0.970
Cl -1.452 -0.154 -1.967
H -0.562 -1.779 2.035
H -0.828 -1.757 0.273
H 0.827 -1.835 0.927
H -1.480 1.643 -0.461
H -0.188 1.815 -1.672

12
COC(=C=O)CCl conformer 2, 1.11 kcal/mol
C -1.060 -0.502 -1.493
O -0.733 0.493 -0.539
C 0.354 0.185 0.241
C 1.232 -0.761 -0.058
O 2.016 -1.596 -0.290
C 0.512 0.986 1.470
Cl -0.699 0.549 2.729
H -1.938 -0.147 -2.022
H -0.244 -0.645 -2.206
H -1.281 -1.449 -0.997
H 0.349 2.039 1.254
H 1.493 0.847 1.911